Computed bond strengths (gas phase, 298.15 K, machine-learned potential, ±0.5 kcal/mol)

**C=C(C)CC(=O)CCC**

bond,radicals formed,bond dissociation enthalpy (kcal/mol)
C-H,[CH]=C(C)CC(=O)CCC + [H],112.0
C-H,[CH2]CCC(=O)CC(=C)C + [H],101.6
C-C,C=[C]CC(=O)CCC + [CH3],100.2
C-H,C=C(C)CC(=O)C[CH]C + [H],99.1
C-C,C=[C]C + [CH2]C(=O)CCC,93.0
C-H,C=C(C)CC(=O)[CH]CC + [H],91.8
C-C,[CH2]CC(=O)CC(=C)C + [CH3],89.7
C-H,[CH2]C(=C)CC(=O)CCC + [H],88.7
C-C,C=C(C)C[C]=O + [CH2]CC,84.1
C-H,C=C(C)[CH]C(=O)CCC + [H],83.9
C-C,[CH2]C(=O)CC(=C)C + [CH2]C,83.6
C-C,[CH2]C(=C)C + CCC[C]=O,70.6

**C=CCC(=O)CC#N**

bond,radicals formed,bond dissociation enthalpy (kcal/mol)
C-C,[CH2]C(=O)CC=C + [C]#N,113.0
C-H,[CH]=CCC(=O)CC#N + [H],111.8
C-H,C=[C]CC(=O)CC#N + [H],108.6
C-C,[CH]=C + [CH2]C(=O)CC#N,94.1
C-H,C=CCC(=O)[CH]C#N + [H],90.1
C-H,C=C[CH]C(=O)CC#N + [H],80.3
C-C,C=CC[C]=O + [CH2]C#N,75.1
C-C,[CH2]C=C + N#CC[C]=O,71.8

**C=CCC(=O)CC1CC1**

bond,radicals formed,bond dissociation enthalpy (kcal/mol)
C-H,[CH]=CCC(=O)CC1CC1 + [H],111.2
C-H,C=CCC(=O)CC1[CH]C1 + [H],108.7
C-H,C=[C]CC(=O)CC1CC1 + [H],108.6
C-H,C=CCC(=O)C[C]1CC1 + [H],106.7
C-C,[CH]=C + [CH2]C(=O)CC1CC1,94.5
C-C,[CH2]C(=O)CC=C + [CH]1CC1,92.6
C-H,C=CCC(=O)[CH]C1CC1 + [H],87.8
C-H,C=C[CH]C(=O)CC1CC1 + [H],80.7
C-C,C=CC[C]=O + [CH2]C1CC1,80.6
C-C,[CH2]C=C + O=[C]CC1CC1,68.6

**C=CCC(=O)CC=[N+]=[N-]**

bond,radicals formed,bond dissociation enthalpy (kcal/mol)
C-H,[CH]=CCC(=O)CC=[N+]=[N-] + [H],111.7
C-H,C=[C]CC(=O)CC=[N+]=[N-] + [H],108.2
C-H,C=CCC(=O)C[C]=[N+]=[N-] + [H],96.8
C-C,[CH]=C + [CH2]C(=O)CC=[N+]=[N-],94.5
C-H,C=C[CH]C(=O)CC=[N+]=[N-] + [H],80.6
C-C,[CH2]C(=O)CC=C + [CH]=[N+]=[N-],79.9
C-H,C=CCC(=O)[CH]C=[N+]=[N-] + [H],73.3
C-C,[CH2]C=C + [N-]=[N+]=CC[C]=O,69.0
C-C,C=CC[C]=O + [CH2]C=[N+]=[N-],65.0

**C=CCC(=O)CCC**

bond,radicals formed,bond dissociation enthalpy (kcal/mol)
C-H,[CH]=CCC(=O)CCC + [H],111.0
C-H,C=[C]CC(=O)CCC + [H],108.2
C-H,[CH2]CCC(=O)CC=C + [H],101.6
C-H,C=CCC(=O)C[CH]C + [H],99.0
C-C,[CH]=C + [CH2]C(=O)CCC,94.5
C-H,C=CCC(=O)[CH]CC + [H],91.9
C-C,[CH2]CC(=O)CC=C + [CH3],89.6
C-C,C=CC[C]=O + [CH2]CC,83.9
C-C,[CH2]C(=O)CC=C + [CH2]C,83.5
C-H,C=C[CH]C(=O)CCC + [H],80.7
C-C,[CH2]C=C + CCC[C]=O,68.6

**C=CCC(=O)CF**

bond,radicals formed,bond dissociation enthalpy (kcal/mol)
C-H,[CH]=CCC(=O)CF + [H],111.2
C-H,C=[C]CC(=O)CF + [H],108.9
C-F,[CH2]C(=O)CC=C + [F],104.4
C-C,[CH]=C + [CH2]C(=O)CF,93.5
C-H,C=CCC(=O)[CH]F + [H],91.1
C-C,C=CC[C]=O + [CH2]F,83.1
C-H,C=C[CH]C(=O)CF + [H],80.0
C-C,[CH2]C=C + O=[C]CF,70.3

**C=CCC(=O)C[N+](=O)[O-]**

bond,radicals formed,bond dissociation enthalpy (kcal/mol)
C-H,[CH]=CCC(=O)C[N+](=O)[O-] + [H],111.4
C-H,C=[C]CC(=O)C[N+](=O)[O-] + [H],108.6
C-H,C=CCC(=O)[CH][N+](=O)[O-] + [H],95.5
C-C,[CH]=C + [CH2]C(=O)C[N+](=O)[O-],93.8
C-C,C=CC[C]=O + [CH2][N+](=O)[O-],80.1
C-H,C=C[CH]C(=O)C[N+](=O)[O-] + [H],80.0
C-C,[CH2]C=C + O=[C]C[N+](=O)[O-],70.8
C-N,[CH2]C(=O)CC=C + O=[N+][O-],51.6

**C=CCCC(=O)CCO**

bond,radicals formed,bond dissociation enthalpy (kcal/mol)
C-H,[CH]=CCCC(=O)CCO + [H],111.0
C-H,C=[C]CCC(=O)CCO + [H],107.9
O-H,C=CCCC(=O)CC[O] + [H],107.5
C-C,[CH]=C + [CH2]CC(=O)CCO,100.4
C-O,[CH2]CC(=O)CCC=C + [OH],96.2
C-H,C=CCCC(=O)C[CH]O + [H],94.6
C-H,C=CCCC(=O)[CH]CO + [H],94.0
C-H,C=CC[CH]C(=O)CCO + [H],92.0
C-H,C=C[CH]CC(=O)CCO + [H],88.1
C-C,C=CCC[C]=O + [CH2]CO,86.3
C-C,[CH2]CC=C + O=[C]CCO,85.4
C-C,[CH2]C(=O)CCC=C + [CH2]O,83.4
C-C,[CH2]C=C + [CH2]C(=O)CCO,69.4